Enthalpies of isomers (computed, isolated molecules, 298.15 K, ±0.007 eV)

C4H7ClO2:

isomer	ΔH relative to the lowest isomer listed (eV)
O[C@@H]1CO[C@H](Cl)C1	0.000
O[C@@H]1CO[C@@H](Cl)C1	0.060

C2H5BO3:

isomer	ΔH relative to the lowest isomer listed (eV)
O/C=C\B(O)O	0.000
O/C=C/B(O)O	0.155